Electron affinities of radicals (calculated, isolated molecules, 298.15 K, ±0.5 kcal/mol)

radical                  anion                     electron affinity (kcal/mol)
FCC#CC[S]                FCC#CC[S-]                56.1
N#C[CH]C#CCC#N           N#C[CH-]C#CCC#N           56.4
N#C[CH]C#CCC(=O)O        N#C[CH-]C#CCC(=O)O        59.7
N#CCC#C[CH]C(=O)O        N#CCC#C[CH-]C(=O)O        56.2
N#CCC#CCC([O])=O         N#CCC#CCC(=O)[O-]         89.4
N#C[CH]C#CCCN            N#C[CH-]C#CCCN            46.7
N#CCC#CCC[NH]            N#CCC#CCC[NH-]            26.7
N#C[CH]C#CCCO            N#C[CH-]C#CCCO            49.8
N#CCC#CCC[O]             N#CCC#CCC[O-]             52.9
N#C[CH]C#CCS             N#C[CH-]C#CCS             51.1
N#CCC#CC[S]              N#CCC#CC[S-]              58.2
N#C[CH]C#CC[N+](=O)[O-]  N#C[CH-]C#CC[N+](=O)[O-]  61.4
[NH]C(=O)CC#CCBr         [NH-]C(=O)CC#CCBr         73.7
[NH]C(=O)CC#CCCl         [NH-]C(=O)CC#CCCl         73.4
[NH]C(=O)CC#CCO          [NH-]C(=O)CC#CCO          75.8
NC(=O)[CH]C#CCO          NC(=O)[CH-]C#CCO          49.9
NC(=O)CC#CC[O]           NC(=O)CC#CC[O-]           65.5